**Isomers (calculated, gas phase, 298.15 K, ±0.9 kJ/mol)**

C9H15F3OSSi:

{"isomer": "C=C[C@@H](S/C=C/OC(F)(F)F)[Si](C)(C)C", "delta_h_relative_to_the_lowest_isomer_listed_kj_per_mol": 3}
{"isomer": "C=C[C@@H](S/C=C\\OC(F)(F)F)[Si](C)(C)C", "delta_h_relative_to_the_lowest_isomer_listed_kj_per_mol": 0}

C15H25NO3:

{"isomer": "O=C(N[C@@H]1CO[C@H]2CCCC[C@@H]2C1)[C@@H]1CCCCO1", "delta_h_relative_to_the_lowest_isomer_listed_kj_per_mol": 11}
{"isomer": "O=C(N[C@@H]1CO[C@@H]2CCCC[C@H]2C1)[C@H]1CCCCO1", "delta_h_relative_to_the_lowest_isomer_listed_kj_per_mol": 7}
{"isomer": "O=C(N[C@@H]1CO[C@H]2CCCC[C@H]2C1)[C@@H]1CCCCO1", "delta_h_relative_to_the_lowest_isomer_listed_kj_per_mol": 0}

C7H9NO3:

{"isomer": "C=C/C=C(/NC(C)=O)C(=O)O", "delta_h_relative_to_the_lowest_isomer_listed_kj_per_mol": 1}
{"isomer": "C=C/C=C(\\NC(C)=O)C(=O)O", "delta_h_relative_to_the_lowest_isomer_listed_kj_per_mol": 0}

C8H14O:

{"isomer": "C=C(CC)CO/C=C\\C", "delta_h_relative_to_the_lowest_isomer_listed_kj_per_mol": 0}
{"isomer": "C=C(CC)CO/C=C/C", "delta_h_relative_to_the_lowest_isomer_listed_kj_per_mol": 0}

C5H9NO3Si:

{"isomer": "NC(=O)C(=O)/C=C\\[C@@H](O)[SiH3]", "delta_h_relative_to_the_lowest_isomer_listed_kj_per_mol": 6}
{"isomer": "NC(=O)C(=O)/C=C/[C@@H](O)[SiH3]", "delta_h_relative_to_the_lowest_isomer_listed_kj_per_mol": 0}

C7H10O3:

{"isomer": "O=C1O[C@@H](C2CC2)C[C@@H]1O", "delta_h_relative_to_the_lowest_isomer_listed_kj_per_mol": 3}
{"isomer": "O=C1O[C@@H](C2CC2)C[C@H]1O", "delta_h_relative_to_the_lowest_isomer_listed_kj_per_mol": 0}